**Bonds broken and formed (calculated, gas phase, 298.15 K, bond dissociation enthalpies in kJ/mol, ±2 kJ/mol)**

COCSSCC=O + hydrogen chloride (Cl) -> O=CCl + COCSSC; broken C-C in COCSSCC=O 329.7, Cl-H in hydrogen chloride (Cl) 431.1; formed C-Cl in O=CCl 347.1, C-H in COCSSC 401.7; ΔH 760.8 - 748.8 = 12.0 kJ/mol

CP(C)CSSCC#N + hydrogen fluoride (F) -> CP(C)CSSCF + hydrogen cyanide (C#N); broken C-C in CP(C)CSSCC#N 473.4, F-H in hydrogen fluoride (F) 570.3; formed C-F in CP(C)CSSCF 443.6, C-H in hydrogen cyanide (C#N) 528.3; ΔH 1043.7 - 971.9 = 71.8 kJ/mol

CSSCB(O)O + methane (C) -> CSCB(O)O + methanethiol (CS); broken S-S in CSSCB(O)O 268.0, C-H in methane (C) 438.0; formed S-C in CSCB(O)O 307.3, S-H in methanethiol (CS) 360.3; ΔH 706.0 - 667.6 = 38.4 kJ/mol

CSSCC(=O)O + hydrogen fluoride (F) -> O=C(O)CSSCF + hydrogen ([H][H]); broken C-H in CSSCC(=O)O 401.9, F-H in hydrogen fluoride (F) 570.3; formed C-F in O=C(O)CSSCF 442.4, H-H in hydrogen ([H][H]) 435.4; ΔH 972.2 - 877.8 = 94.4 kJ/mol